**Electron affinities of radicals (computed, gas phase, 298.15 K, from a machine-learned potential, ±1.9 kJ/mol)**

radical,anion,electron affinity (kJ/mol)
[CH2]C(=O)CC=NCCl,[CH2-]C(=O)CC=NCCl,224.3